**Calculated isomers (isolated molecules, 298.15 K, ±1.4 kJ/mol)**

**C16H28N2O4**

| isomer | enthalpy above the lowest of these (kJ/mol) |
| --- | --- |
| CC[C@]1(NC(=O)C2CCC2)CO[C@@H](NC(C)=O)C[C@@H](OC)C1 | 0.0 |
| CC[C@]1(NC(=O)C2CCC2)CO[C@H](NC(C)=O)C[C@@H](OC)C1 | 10.0 |
| CC[C@]1(NC(=O)C2CCC2)CO[C@H](NC(C)=O)C[C@H](OC)C1 | 13.4 |
| CC[C@]1(NC(=O)C2CCC2)CO[C@@H](NC(C)=O)C[C@H](OC)C1 | 13.9 |

**C15H22N4OS3**

| isomer | enthalpy above the lowest of these (kJ/mol) |
| --- | --- |
| C[C@H]1C[C@H](N)[C@@H](CCn2nccc2S)[C@@H]1[C@H](O)c1cc(S)ns1 | 0.0 |
| C[C@H]1C[C@H](N)[C@@H](CCn2nccc2S)[C@@H]1[C@@H](O)c1cc(S)ns1 | 0.5 |
| C[C@H]1C[C@H](N)[C@H](CCn2nccc2S)[C@@H]1[C@H](O)c1cc(S)ns1 | 7.3 |
| C[C@H]1C[C@H](N)[C@H](CCn2nccc2S)[C@H]1[C@H](O)c1cc(S)ns1 | 18.2 |

**C7H11NO4**

| isomer | enthalpy above the lowest of these (kJ/mol) |
| --- | --- |
| O=C(O)[C@H]1CCN(CO)C(=O)C1 | 0.0 |
| CC(=O)O[C@H]1CC(=O)N(CO)C1 | 26.4 |
| COC(=O)[C@H]1CC(=O)N(CO)C1 | 46.5 |
| COC(=O)N1C[C@H](CO)CC1=O | 48.5 |
| CC(=O)O[C@H]1CCN(O)C(=O)C1 | 150.2 |
| CC(=O)ON1C[C@H](CO)CC1=O | 193.1 |
| COC(=O)[C@H]1CC(=O)N(OC)C1 | 234.9 |
| CO[C@H]1CC(=O)N(OC(C)=O)C1 | 236.5 |